## Conformers (calculated, gas phase, atoms numbered as in the SMILES, hydrogens last, ±0.4 kJ/mol)

### C[S@](=O)C[C@@H](N)[C@@H]1CO1

conformer: shape | ΔE (kJ/mol)
- 1: C1-S2-C4-C5 76°; S2-C4-C5-N6 77°; C4-C5-N6-H16 -179°; C4-C5-C7-C8 142°; hydrogen bond N6-H···O3 2.15 Å | 0.00
- 2: C1-S2-C4-C5 169°; S2-C4-C5-N6 -76°; C4-C5-N6-H16 53°; C4-C5-C7-C8 -97°; hydrogen bond N6-H···O3 2.17 Å | 0.54
- 3: C1-S2-C4-C5 75°; S2-C4-C5-N6 77°; C4-C5-N6-H16 -65°; C4-C5-C7-C8 -91°; hydrogen bond N6-H···O3 2.17 Å | 1.43
- 4: C1-S2-C4-C5 167°; S2-C4-C5-N6 -76°; C4-C5-N6-H16 176°; C4-C5-C7-C8 136°; hydrogen bond N6-H···O3 2.15 Å | 2.72
- 5: C1-S2-C4-C5 174°; S2-C4-C5-N6 68°; C4-C5-N6-H16 -58°; C4-C5-C7-C8 140° | 4.52

### C[S@](=O)C[C@@H](N)CCO

- 1: C1-S2-C4-C5 175°; S2-C4-C5-N6 123°; C4-C5-N6-H16 -68°; C4-C5-C7-C8 62°; C5-C7-C8-O9 58°; hydrogen bond O9-H···O3 1.91 Å | 0.00
- 2: C1-S2-C4-C5 179°; S2-C4-C5-N6 68°; C4-C5-N6-H16 178°; C4-C5-C7-C8 170°; C5-C7-C8-O9 65°; hydrogen bond N6-H···O9 2.19 Å | 5.83
- 3: C1-S2-C4-C5 72°; S2-C4-C5-N6 71°; C4-C5-N6-H16 -57°; C4-C5-C7-C8 169°; C5-C7-C8-O9 -68°; hydrogen bond N6-H···O3 2.16 Å | 7.72
- 4: C1-S2-C4-C5 172°; S2-C4-C5-N6 -72°; C4-C5-N6-H16 -64°; C4-C5-C7-C8 61°; C5-C7-C8-O9 -69°; hydrogen bond N6-H···O3 2.23 Å | 8.52

### C[S@](=O)C[C@@H](N)OC(F)(F)F

- 1: C1-S2-C4-C5 169°; S2-C4-C5-N6 -72°; C4-C5-N6-H18 178°; C4-C5-O7-C8 102°; C5-O7-C8-F9 -177°; hydrogen bond N6-H···O3 2.11 Å | 0.00
- 2: C1-S2-C4-C5 167°; S2-C4-C5-N6 64°; C4-C5-N6-H18 62°; C4-C5-O7-C8 145°; C5-O7-C8-F9 -67° | 3.22
- 3: C1-S2-C4-C5 73°; S2-C4-C5-N6 152°; C4-C5-N6-H18 -177°; C4-C5-O7-C8 153°; C5-O7-C8-F9 176° | 6.19
- 4: C1-S2-C4-C5 -92°; S2-C4-C5-N6 -58°; C4-C5-N6-H18 58°; C4-C5-O7-C8 147°; C5-O7-C8-F9 -65° | 7.23
- 5: C1-S2-C4-C5 -62°; S2-C4-C5-N6 -176°; C4-C5-N6-H18 -178°; C4-C5-O7-C8 149°; C5-O7-C8-F9 -65° | 9.10